Electron affinities of radicals, computed (isolated molecules, 298.15 K, ±0.6 kcal/mol):

radical: anion; electron affinity (kcal/mol)
N[C](Cc1ccccc1)C(=O)NCC1CC1: N[C-](Cc1ccccc1)C(=O)NCC1CC1; 29.1
[NH]C(Cc1ccccc1)C(=O)NCC1CC1: [NH-]C(Cc1ccccc1)C(=O)NCC1CC1; 39.9
NC(Cc1ccccc1)C(=O)[N]CC1CC1: NC(Cc1ccccc1)C(=O)[N-]CC1CC1; 70.3